Conformers, computed (isolated molecules, atoms numbered as in the SMILES, hydrogens last, ±0.4 kJ/mol)

CC(=O)Nc1nc(S)co1:

conformer: shape | relative energy (kJ/mol)
1: C1-C2-N4-C5 0°; C2-N4-C5-N6 1°; N6-C7-S8-H15 55° | 0.00
2: C1-C2-N4-C5 -1°; C2-N4-C5-N6 1°; N6-C7-S8-H15 178° | 3.47
3: C1-C2-N4-C5 -1°; C2-N4-C5-N6 -179°; N6-C7-S8-H15 49° | 6.14
4: C1-C2-N4-C5 -2°; C2-N4-C5-N6 -179°; N6-C7-S8-H15 180° | 9.46

N#CCC(=O)c1cccc(F)c1:

1: C2-C3-C4-O5 -118°; C3-C4-C6-C7 -176° | 0.00
2: C2-C3-C4-O5 0°; C3-C4-C6-C7 0° | 1.36

C=C[C@@H](C[C@@H](C=C)S(C)(=O)=O)c1ccncc1:

1: C1-C2-C3-C4 -2°; C2-C3-C4-C5 -179°; C3-C4-C5-C6 66°; C4-C5-C6-C7 -125°; C4-C5-S8-C9 173° | 0.00
2: C1-C2-C3-C4 116°; C2-C3-C4-C5 180°; C3-C4-C5-C6 67°; C4-C5-C6-C7 -122°; C4-C5-S8-C9 176° | 0.05
3: C1-C2-C3-C4 -6°; C2-C3-C4-C5 -70°; C3-C4-C5-C6 150°; C4-C5-C6-C7 -123°; C4-C5-S8-C9 172° | 5.46
4: C1-C2-C3-C4 5°; C2-C3-C4-C5 73°; C3-C4-C5-C6 90°; C4-C5-C6-C7 -131°; C4-C5-S8-C9 176° | 6.99
5: C1-C2-C3-C4 -128°; C2-C3-C4-C5 -169°; C3-C4-C5-C6 -66°; C4-C5-C6-C7 -115°; C4-C5-S8-C9 164° | 8.48

COC(=C=O)CS(C)(=O)=O:

1: C1-O2-C3-C4 82°; O2-C3-C6-S7 88°; C3-C6-S7-C8 65° | 0.00
2: C1-O2-C3-C4 6°; O2-C3-C6-S7 -82°; C3-C6-S7-C8 62° | 0.43
3: C1-O2-C3-C4 -83°; O2-C3-C6-S7 -95°; C3-C6-S7-C8 -180° | 1.35

CNc1ccc2ncncc2c1C#CN1CCCCC1:

conformer: shape; relative energy (kJ/mol)
1: C1-N2-C3-C4 -20°; 0.00
2: C1-N2-C3-C4 -18°; 0.60
3: C1-N2-C3-C4 -19°; 0.99
4: C1-N2-C3-C4 -138°; 18.64
5: C1-N2-C3-C4 19°; 25.43

CC(C)(C)c1c(/C=C/O)cccc1C[C@H]1CCCCNC1:

conformer: shape | relative energy (kJ/mol)
1: C1-C2-C5-C6 -166°; C5-C6-C7-C8 141°; C7-C8-O9-H33 -3°; C12-C13-C14-C15 -103°; C13-C14-C15-C16 60° | 0.00
2: C1-C2-C5-C6 -177°; C5-C6-C7-C8 -134°; C7-C8-O9-H33 -175°; C12-C13-C14-C15 -72°; C13-C14-C15-C16 169° | 3.18
3: C1-C2-C5-C6 -107°; C5-C6-C7-C8 -138°; C7-C8-O9-H33 3°; C12-C13-C14-C15 59°; C13-C14-C15-C16 68° | 4.34
4: C1-C2-C5-C6 -49°; C5-C6-C7-C8 139°; C7-C8-O9-H33 175°; C12-C13-C14-C15 -102°; C13-C14-C15-C16 61° | 5.50
5: C1-C2-C5-C6 -166°; C5-C6-C7-C8 -108°; C7-C8-O9-H33 2°; C12-C13-C14-C15 -100°; C13-C14-C15-C16 63° | 7.96